Calculated conformers (gas phase, atoms numbered as in the SMILES, hydrogens last, ±0.004 eV):

O=C(NC1CCCC1)[C@@]12CCOCC[C@@H]1CC2

conformer	shape	relative energy (eV)
1	O1-C2-N3-C4 6°; C2-N3-C4-C5 79°; O1-C2-C9-C10 -91°	0.000
2	O1-C2-N3-C4 0°; C2-N3-C4-C5 76°; O1-C2-C9-C10 106°	0.038
3	O1-C2-N3-C4 1°; C2-N3-C4-C5 -172°; O1-C2-C9-C10 -91°	0.041
4	O1-C2-N3-C4 -6°; C2-N3-C4-C5 164°; O1-C2-C9-C10 80°	0.046
5	O1-C2-N3-C4 -5°; C2-N3-C4-C5 -98°; O1-C2-C9-C10 86°	0.049

O=C(NC1CCCC1)[C@@]12CCOCC[C@H]1CC2

conformer	shape	relative energy (eV)
1	O1-C2-N3-C4 5°; C2-N3-C4-C5 -169°; O1-C2-C9-C10 141°; hydrogen bond N3-H···O12 1.91 Å	0.000
2	O1-C2-N3-C4 5°; C2-N3-C4-C5 78°; O1-C2-C9-C10 139°; hydrogen bond N3-H···O12 1.91 Å	0.031
3	O1-C2-N3-C4 6°; C2-N3-C4-C5 -159°; O1-C2-C9-C10 142°; hydrogen bond N3-H···O12 1.91 Å	0.032
4	O1-C2-N3-C4 2°; C2-N3-C4-C5 55°; O1-C2-C9-C10 136°; hydrogen bond N3-H···O12 1.90 Å	0.065
5	O1-C2-N3-C4 3°; C2-N3-C4-C5 59°; O1-C2-C9-C10 137°; hydrogen bond N3-H···O12 1.89 Å	0.107

C[C@@H](CCF)C(=O)OO

conformer	shape	relative energy (eV)
1	C1-C2-C3-C4 -175°; C2-C3-C4-F5 61°; C1-C2-C6-O7 -85°; C2-C6-O8-O9 -176°; C6-O8-O9-H18 -2°; hydrogen bond O9-H···O7 1.84 Å	0.000
2	C1-C2-C3-C4 -60°; C2-C3-C4-F5 -58°; C1-C2-C6-O7 -67°; C2-C6-O8-O9 -179°; C6-O8-O9-H18 -1°; hydrogen bond O9-H···O7 1.84 Å	0.033
3	C1-C2-C3-C4 -175°; C2-C3-C4-F5 179°; C1-C2-C6-O7 -66°; C2-C6-O8-O9 -179°; C6-O8-O9-H18 0°; hydrogen bond O9-H···O7 1.84 Å	0.047
4	C1-C2-C3-C4 -175°; C2-C3-C4-F5 61°; C1-C2-C6-O7 89°; C2-C6-O8-O9 177°; C6-O8-O9-H18 0°; hydrogen bond O9-H···O7 1.83 Å	0.049

18
C[C@@H](CCF)C(=O)OO conformer 1, 0.000 eV
C 0.39 0.04 -1.95
C 0.44 -0.00 -0.42
C 0.03 1.33 0.18
C 0.19 1.38 1.68
F 1.52 1.18 2.02
C -0.49 -1.09 0.04
O -1.68 -1.00 0.23
O 0.17 -2.25 0.20
O -0.74 -3.30 0.57
H 1.08 0.80 -2.32
H -0.61 0.29 -2.29
H 0.68 -0.92 -2.38
H 1.45 -0.26 -0.10
H -1.01 1.54 -0.06
H 0.64 2.12 -0.26
H -0.39 0.60 2.18
H -0.11 2.35 2.08
H -1.58 -2.80 0.61

18
C[C@@H](CCF)C(=O)OO conformer 2, 0.033 eV
C -0.28 -1.17 1.09
C 0.34 -0.19 0.09
C -0.63 0.23 -1.02
C -1.11 -0.93 -1.85
F -0.03 -1.59 -2.41
C 0.75 1.05 0.85
O 0.01 1.84 1.37
O 2.08 1.18 0.89
O 2.45 2.35 1.63
H -0.50 -2.12 0.60
H 0.41 -1.38 1.91
H -1.20 -0.77 1.50
H 1.23 -0.63 -0.35
H -0.14 0.96 -1.67
H -1.50 0.72 -0.57
H -1.67 -1.66 -1.26
H -1.75 -0.58 -2.67
H 1.56 2.68 1.87

18
C[C@@H](CCF)C(=O)OO conformer 3, 0.047 eV
C 1.62 0.48 -1.16
C 0.31 -0.07 -0.59
C 0.56 -1.05 0.55
C -0.72 -1.69 1.05
F -0.41 -2.59 2.06
C -0.51 1.09 -0.08
O -0.24 1.81 0.85
O -1.63 1.26 -0.81
O -2.39 2.38 -0.32
H 2.17 1.00 -0.38
H 1.43 1.17 -1.97
H 2.22 -0.34 -1.53
H -0.26 -0.55 -1.38
H 1.23 -1.84 0.19
H 1.06 -0.54 1.37
H -1.40 -0.95 1.47
H -1.23 -2.23 0.26
H -1.81 2.66 0.42

18
C[C@@H](CCF)C(=O)OO conformer 4, 0.049 eV
C -1.67 -0.73 -0.86
C -0.32 -0.06 -0.63
C -0.45 1.14 0.30
C 0.84 1.91 0.47
F 1.25 2.40 -0.77
C 0.65 -1.10 -0.13
O 1.34 -1.82 -0.81
O 0.62 -1.21 1.21
O 1.50 -2.26 1.65
H -2.37 -0.02 -1.31
H -1.58 -1.58 -1.54
H -2.10 -1.08 0.08
H 0.09 0.27 -1.59
H -0.80 0.83 1.28
H -1.20 1.81 -0.11
H 0.71 2.77 1.13
H 1.64 1.29 0.85
H 1.85 -2.56 0.78